## Bond strengths of N#CC1CCCC(S)N1 (computed, isolated molecules, 298.15 K, ±0.5 kcal/mol)

bond,radicals formed,bond dissociation enthalpy (kcal/mol)
C-S,N#CC1CCC[CH]N1 + [SH],67.9
C-H,N#C[C]1CCCC(S)N1 + [H],81.7
S-H,N#CC1CCCC([S])N1 + [H],86.3
C-H,N#CC1CCC[C](S)N1 + [H],88.1
N-H,N#CC1CCCC(S)[N]1 + [H],96.4
C-H,N#CC1CC[CH]C(S)N1 + [H],98.0
C-H,N#CC1C[CH]CC(S)N1 + [H],99.4
C-H,N#CC1[CH]CCC(S)N1 + [H],100.7
C-C,[C]#N + SC1CCC[CH]N1,110.4